**Computed bonds broken and formed (isolated molecules, 298.15 K, bond dissociation enthalpies in kJ/mol, ±2 kJ/mol)**

OCCC#CCF + hydrogen fluoride, F -> fluorine, FF + CC#CCCO: ΔH 439 kJ/mol
  broken: F-C in OCCC#CCF 410, F-H in hydrogen fluoride, F 570
  formed: F-F in fluorine, FF 160, C-H in CC#CCCO 381

O=CC(O)C(O)C1CO1 + hydrogen bromide, Br -> bromooxirane, BrC1CO1 + O=CC(O)CO: ΔH 46 kJ/mol
  broken: C-C in O=CC(O)C(O)C1CO1 389, Br-H in hydrogen bromide, Br 365
  formed: C-Br in bromooxirane, BrC1CO1 311, C-H in O=CC(O)CO 397